Calculated isomers (isolated molecules, 298.15 K):

C12H22S (±0.2 kcal/mol)

{"isomer": "C1CCC[C@@H]2CCSCC[C@@H]2CC1", "delta_h_relative_to_the_lowest_isomer_listed_kcal_per_mol": 0.0}
{"isomer": "C1CCC[C@H]2CCSCC[C@@H]2CC1", "delta_h_relative_to_the_lowest_isomer_listed_kcal_per_mol": 1.2}

C16H22 (±0.3 kcal/mol)

{"isomer": "C=CC[C@@H]1CC[C@@H](Cc2ccccc2)CC1", "delta_h_relative_to_the_lowest_isomer_listed_kcal_per_mol": 0.0}
{"isomer": "C=CC[C@@H]1CC[C@H](Cc2ccccc2)CC1", "delta_h_relative_to_the_lowest_isomer_listed_kcal_per_mol": 4.9}

C8H12O (±0.19 kcal/mol)

{"isomer": "C#C[C@H]1CCC[C@@H]1OC", "delta_h_relative_to_the_lowest_isomer_listed_kcal_per_mol": 0.0}
{"isomer": "C#C[C@H]1CCC[C@H]1OC", "delta_h_relative_to_the_lowest_isomer_listed_kcal_per_mol": 1.4}

C11H18BrNOSi (±0.7 kcal/mol)

{"isomer": "C[Si](C)(C)[C@H](Br)c1ccc(CO)cc1N", "delta_h_relative_to_the_lowest_isomer_listed_kcal_per_mol": 0.0}
{"isomer": "CCc1cc([Si](C)(C)CBr)ccc1NO", "delta_h_relative_to_the_lowest_isomer_listed_kcal_per_mol": 37.8}